Reaction thermochemistry (calculated, isolated molecules, 298.15 K, machine-learned potential, ±0.7 kcal/mol)

reaction: heat of reaction (kcal/mol), Gibbs energy of reaction (kcal/mol), log10 K
- CS(=O)(=O)N(CN)C(=O)O + CO ⇌ COC(=O)N(CN)S(C)(=O)=O + O: -3.9, -3.6, 2.6
- CS(=O)(=O)N(F)C(=O)O + CO ⇌ COC(=O)N(F)S(C)(=O)=O + O: -3.5, -2.7, 2.0
- CS(=O)(=O)NC(=O)O + ClCl ⇌ O=C(O)NS(=O)(=O)CCl + Cl: -22.5, -21.8, 16.0
- CS(=O)N(C(=O)O)c1ccc(C(F)(F)F)cc1 + ClCl ⇌ O=C(O)N(c1ccc(C(F)(F)F)cc1)S(=O)CCl + Cl: -22.7, -21.8, 16.0